Computed reaction energies (gas phase, 298.15 K, ±0.6 kcal/mol)

{"reaction": "C1CCC2CCC2C1 + chlorine, ClCl = ClC1CCC2CCC2C1 + hydrogen chloride, Cl", "reaction_enthalpy_kcal_per_mol": -32.5, "gibbs_energy_of_reaction_kcal_per_mol": -32.0}
{"reaction": "C1CCC2CCC2C1 + hydrogen, [H][H] = ethylcyclohexane, CCC1CCCCC1", "reaction_enthalpy_kcal_per_mol": -35.7, "gibbs_energy_of_reaction_kcal_per_mol": -28.6}
{"reaction": "C1CCC2CCC2C1 + hydrogen, [H][H] = C1CCCCCCC1", "reaction_enthalpy_kcal_per_mol": -22.3, "gibbs_energy_of_reaction_kcal_per_mol": -14.3}
{"reaction": "C1CCC2CCC2C1 + chlorine, ClCl = ClC1CC2CCCCC12 + hydrogen chloride, Cl", "reaction_enthalpy_kcal_per_mol": -33.0, "gibbs_energy_of_reaction_kcal_per_mol": -32.6}